Distorted molecules: computed forces (kcal/mol/Å, ±0.2) and positions (Å); atoms in the order of the SMILES, hydrogens last

C=CC[C@@H]1CC[C@H]1COC

Energy above the relaxed shape: 124.8 kcal/mol

atom Fx Fy Fz x y z
C1 106.0 57.7 34.6 1.386 -3.657 0.457
C2 -29.7 68.4 25.1 0.363 -2.864 0.358
C3 79.2 -80.5 -48.7 0.398 -1.309 0.770
C4 -225.1 1.5 19.7 0.417 -0.487 -0.477
C5 125.8 -36.8 63.4 1.172 -0.362 -1.718
C6 -21.4 37.7 -237.0 0.946 1.114 -1.558
C7 47.2 47.8 158.8 0.370 1.010 -0.320
C8 -26.9 14.4 5.5 -0.785 1.886 0.015
O9 -36.4 14.8 16.4 -1.277 1.607 1.288
C10 300.7 30.5 268.8 -2.577 2.364 1.511
H11 -5.2 -60.8 -16.5 1.413 -4.635 0.181
H12 -62.7 -21.4 -18.5 2.463 -3.238 0.817
H13 -5.4 3.5 -4.3 -0.587 -3.275 0.051
H14 3.1 -13.1 18.0 1.411 -1.091 1.125
H15 -28.1 19.5 6.8 -0.272 -1.129 1.561
H16 44.1 0.6 18.9 -0.733 -0.621 -0.915
H17 -23.9 13.2 -42.4 2.231 -0.610 -1.220
H18 -7.4 0.7 -18.2 1.025 -1.052 -2.513
H19 38.6 25.1 10.6 1.723 1.736 -1.871
H20 22.5 -24.1 56.8 0.200 1.488 -2.498
H21 -38.7 -21.5 -28.0 1.231 1.356 0.467
H22 1.1 7.1 -28.9 -1.639 1.625 -0.600
H23 4.7 -31.1 -13.9 -0.585 3.012 -0.011
H24 -13.1 -5.9 -3.5 -2.296 3.423 1.561
H25 -18.8 40.2 -51.4 -2.657 1.891 2.611
H26 -230.1 -87.6 -192.1 -3.239 2.111 0.996

CC(=O)[SiH2]OCc1ccccc1

Energy above the relaxed shape: 8.9 kcal/mol

atom Fx Fy Fz x y z
C1 0.4 -0.2 -0.5 1.546 -0.213 1.721
C2 0.3 0.4 0.1 0.400 -1.138 2.023
O3 0.0 -0.4 0.0 0.581 -2.307 2.325
Si4 -0.6 -0.2 0.2 -1.436 -0.598 2.072
O5 0.4 0.0 0.2 -1.812 0.786 1.276
C6 -0.5 -1.6 -0.3 -2.058 0.816 -0.129
C7 -9.1 0.0 4.9 -0.805 0.552 -0.914
C8 0.4 -0.1 -0.3 -0.477 -0.745 -1.307
C9 0.4 -10.5 -1.8 0.727 -1.003 -1.957
C10 -5.6 -56.1 -6.5 1.608 0.038 -2.225
C11 98.0 118.9 -30.5 1.213 1.256 -1.827
C12 -49.1 -11.0 23.2 0.081 1.591 -1.193
H13 -0.4 0.2 0.0 2.492 -0.710 1.930
H14 0.0 0.0 0.1 1.456 0.700 2.312
H15 0.1 -0.1 0.5 1.505 0.083 0.671
H16 0.0 0.1 -0.2 -1.760 -0.362 3.489
H17 0.2 0.1 0.0 -2.206 -1.728 1.517
H18 -0.2 0.5 0.0 -2.449 1.805 -0.353
H19 -0.5 -0.1 0.2 -2.822 0.077 -0.383
H20 0.0 0.0 0.0 -1.163 -1.557 -1.100
H21 -1.1 -1.1 0.3 0.975 -2.013 -2.250
H22 -0.7 4.7 1.1 2.543 -0.160 -2.729
H23 -36.5 -43.4 11.4 1.963 2.149 -2.061
H24 4.3 -0.1 -2.3 -0.169 2.599 -0.889